## Calculated reaction energies (gas phase, 298.15 K, machine-learned potential, ±3 kJ/mol)

reaction                                                                               heat of reaction (kJ/mol)
Nc1ccc(C(Cl)Cl)cc1 + chlorine (ClCl) -> Nc1ccc(C(Cl)Cl)cc1Cl + hydrogen chloride (Cl)  -126